Computed reaction enthalpies from bond strengths (gas phase, 298.15 K, bond dissociation enthalpies in kcal/mol, ±0.5 kcal/mol):

CC(CCC#N)P(=O)(O)O + Cl (hydrogen chloride) → CC(C(Cl)CC#N)P(=O)(O)O + [H][H] (hydrogen); broken C-H in CC(CCC#N)P(=O)(O)O 99.3, Cl-H in Cl (hydrogen chloride) 103.0; formed C-Cl in CC(C(Cl)CC#N)P(=O)(O)O 81.0, H-H in [H][H] (hydrogen) 104.1; ΔH 202.3 - 185.1 = 17.2 kcal/mol

NCc1ccc(C2CC2)nc1 + Cl (hydrogen chloride) → NCc1ccc(C2(Cl)CC2)nc1 + [H][H] (hydrogen); broken C-H in NCc1ccc(C2CC2)nc1 101.1, Cl-H in Cl (hydrogen chloride) 103.0; formed C-Cl in NCc1ccc(C2(Cl)CC2)nc1 84.3, H-H in [H][H] (hydrogen) 104.1; ΔH 204.1 - 188.4 = 15.7 kcal/mol

N#Cc1ccc(C2C=CC(Cl)C=C2)cc1 + OO (hydrogen peroxide) → OC1C=CC(Cl)C=C1 + N#Cc1ccc(O)cc1; broken C-C in N#Cc1ccc(C2C=CC(Cl)C=C2)cc1 78.3, O-O in OO (hydrogen peroxide) 50.1; formed C-O in OC1C=CC(Cl)C=C1 69.4, C-O in N#Cc1ccc(O)cc1 112.5; ΔH 128.4 - 181.9 = -53.5 kcal/mol

CP(C)c1nnsn1 + CCl (chloromethane) → CP(C)C + Clc1nnsn1; broken P-C in CP(C)c1nnsn1 91.5, C-Cl in CCl (chloromethane) 83.6; formed P-C in CP(C)C 74.2, C-Cl in Clc1nnsn1 96.9; ΔH 175.1 - 171.1 = 4.0 kcal/mol